Deprotonation enthalpies of COC(=O)CN(C)C(=O)CS(C)(=O)=O (calculated, isolated molecules, 298.15 K, machine-learned potential, ±2 kJ/mol)

ion formed: atom | deprotonation enthalpy (kJ/mol)
- COC(=O)CN(C)C(=O)[CH-]S(C)(=O)=O: C | 1449.8
- COC(=O)[CH-]N(C)C(=O)CS(C)(=O)=O: C | 1453.0
- [CH2-]S(=O)(=O)CC(=O)N(C)CC(=O)OC: C | 1514.9